Computed vibrations (isolated molecules, harmonic):

**CP(C)[C@@]1(NO)C[C@@H](CO)CCN1, C8H19N2O2P**

Frequencies (harmonic, cm-1): 56, 72, 100, 112, 131, 170, 192, 205, 224, 238, 253, 259, 274, 280, 295, 324, 342, 349, 387, 404, 443, 512, 565, 609, 690, 712, 724, 801, 826, 838, 845, 871, 891, 918, 935, 967, 971, 974, 992, 1022, 1065, 1084, 1120, 1128, 1145, 1155, 1186, 1211, 1267, 1284, 1288, 1305, 1314, 1324, 1343, 1359, 1385, 1388, 1401, 1414, 1426, 1464, 1469, 1475, 1481, 1485, 1491, 1495, 1507, 1511, 1512, 2985, 2993, 3013, 3030, 3030, 3030, 3055, 3073, 3082, 3087, 3094, 3109, 3118, 3134, 3156, 3447, 3540, 3833, 3851
Zero-point energy: 735.2 kJ/mol
Entropy at 298.15 K (vibrations below 60 cm^-1 counted as 60): 509.8 J/(mol K)
Rotational constants (GHz): 1.159, 0.431, 0.388

**CP(C)[C@@]1(NO)C[C@@H]2CC[C@@H](NC(=O)c3ccc(C#N)cc3)[C@H]21, C17H22N3O2P**

Frequencies (harmonic, cm-1): 0, 21, 32, 43, 77, 85, 97, 105, 121, 139, 157, 171, 182, 191, 208, 227, 230, 233, 265, 269, 304, 311, 320, 344, 366, 394, 407, 413, 430, 480, 505, 534, 548, 557, 571, 594, 629, 652, 660, 691, 704, 725, 731, 772, 777, 795, 824, 830, 852, 857, 864, 877, 887, 898, 910, 925, 931, 961, 965, 978, 995, 1004, 1015, 1038, 1058, 1070, 1080, 1106, 1127, 1145, 1153, 1186, 1194, 1202, 1218, 1220, 1232, 1237, 1260, 1279, 1293, 1301, 1315, 1319, 1320, 1325, 1330, 1336, 1355, 1377, 1400, 1410, 1431, 1465, 1471, 1478, 1484, 1485, 1488, 1501, 1510, 1536, 1569, 1608, 1659, 1728, 2281, 3012, 3026, 3038, 3039, 3056, 3067, 3070, 3105, 3113, 3118, 3122, 3126, 3135, 3138, 3139, 3193, 3204, 3212, 3219, 3490, 3592, 3833
Zero-point energy: 970.6 kJ/mol
Entropy at 298.15 K (vibrations below 60 cm^-1 counted as 60): 659.9 J/(mol K)
Rotational constants (GHz): 0.424, 0.139, 0.125

**CP(C)[C@@]1(NO)CC[C@@](F)(C(=O)Nc2nnno2)N1, C8H14FN6O3P**

Frequencies (harmonic, cm-1): 15, 30, 42, 63, 74, 84, 117, 126, 156, 167, 180, 194, 206, 239, 245, 263, 272, 295, 319, 333, 356, 362, 389, 416, 451, 469, 515, 598, 618, 641, 663, 675, 694, 713, 735, 743, 762, 769, 791, 826, 862, 865, 883, 892, 913, 952, 964, 975, 1004, 1012, 1032, 1043, 1058, 1083, 1129, 1150, 1170, 1231, 1245, 1273, 1297, 1316, 1328, 1335, 1350, 1361, 1427, 1446, 1458, 1466, 1469, 1476, 1479, 1491, 1502, 1508, 1524, 1628, 1811, 3026, 3031, 3063, 3091, 3112, 3115, 3132, 3134, 3135, 3151, 3466, 3577, 3614, 3834
Zero-point energy: 654.9 kJ/mol
Entropy at 298.15 K (vibrations below 60 cm^-1 counted as 60): 600.5 J/(mol K)
Rotational constants (GHz): 0.838, 0.160, 0.151

**CP(C)[C@@]1(NO)O[C@H](N)C[C@@H]1C#Cc1cc(CN)on1, C12H19N4O3P**

Frequencies (harmonic, cm-1): 13, 22, 29, 49, 59, 83, 100, 106, 138, 151, 165, 167, 186, 200, 213, 219, 243, 246, 277, 317, 324, 347, 357, 377, 393, 408, 424, 431, 458, 504, 518, 540, 560, 608, 666, 675, 694, 698, 735, 742, 778, 814, 826, 842, 858, 878, 884, 892, 901, 909, 951, 960, 965, 968, 988, 1012, 1020, 1047, 1052, 1063, 1091, 1112, 1151, 1157, 1178, 1182, 1238, 1285, 1302, 1306, 1314, 1320, 1332, 1356, 1365, 1372, 1380, 1396, 1446, 1456, 1464, 1468, 1477, 1478, 1487, 1494, 1499, 1505, 1638, 1671, 1673, 2312, 3028, 3031, 3060, 3067, 3080, 3093, 3111, 3114, 3118, 3138, 3145, 3152, 3282, 3500, 3502, 3506, 3591, 3598, 3794
Zero-point energy: 830.6 kJ/mol
Entropy at 298.15 K (vibrations below 60 cm^-1 counted as 60): 639.9 J/(mol K)
Rotational constants (GHz): 0.599, 0.136, 0.123

**CP(C)[C@@]1(NO)O[C@H](N)C[C@H]1C#Cc1cc(CN)on1, C12H19N4O3P**

Frequencies (harmonic, cm-1): 13, 22, 28, 52, 84, 88, 101, 114, 128, 145, 157, 172, 188, 209, 227, 240, 249, 262, 264, 289, 299, 329, 332, 354, 376, 394, 418, 440, 463, 480, 513, 551, 576, 610, 650, 690, 697, 712, 732, 746, 755, 822, 837, 840, 866, 877, 883, 899, 903, 913, 916, 958, 965, 977, 992, 995, 1014, 1037, 1055, 1092, 1104, 1111, 1140, 1156, 1166, 1181, 1202, 1273, 1304, 1307, 1310, 1320, 1324, 1346, 1364, 1370, 1383, 1396, 1442, 1450, 1461, 1473, 1476, 1484, 1487, 1487, 1503, 1508, 1638, 1671, 1683, 2312, 3029, 3039, 3056, 3068, 3092, 3105, 3115, 3120, 3126, 3136, 3145, 3153, 3279, 3480, 3502, 3507, 3590, 3592, 3834
Zero-point energy: 830.2 kJ/mol
Entropy at 298.15 K (vibrations below 60 cm^-1 counted as 60): 637.9 J/(mol K)
Rotational constants (GHz): 0.615, 0.136, 0.127